## Calculated enthalpies of isomers of C9H12O4 (gas phase, 298.15 K, ±0.2 kcal/mol)

isomer	ΔH relative to the lowest isomer listed (kcal/mol)
O=C(O)/C=C\C(=O)OCC1CCC1	2.4
O=C(O)/C=C/C(=O)OCC1CCC1	0.0